**Calculated conformers (isolated molecules, atoms numbered as in the SMILES, hydrogens last, machine-learned potential, ±0.1 kcal/mol)**

O=C(NC[N+](=O)[O-])OCS:

conformer: shape | energy above the lowest (kcal/mol)
- 1: O1-C2-N3-C4 -14°; C2-N3-C4-N5 -78°; N3-C4-N5-O6 -4°; O1-C2-O8-C9 -2°; C2-O8-C9-S10 -77° | 0.00
- 2: O1-C2-N3-C4 -14°; C2-N3-C4-N5 -75°; N3-C4-N5-O6 -5°; O1-C2-O8-C9 4°; C2-O8-C9-S10 78° | 0.22
- 3: O1-C2-N3-C4 165°; C2-N3-C4-N5 -71°; N3-C4-N5-O6 -7°; O1-C2-O8-C9 -3°; C2-O8-C9-S10 -78° | 1.75
- 4: O1-C2-N3-C4 -15°; C2-N3-C4-N5 -76°; N3-C4-N5-O6 177°; O1-C2-O8-C9 1°; C2-O8-C9-S10 -177° | 2.30
- 5: O1-C2-N3-C4 -14°; C2-N3-C4-N5 -76°; N3-C4-N5-O6 -6°; O1-C2-O8-C9 1°; C2-O8-C9-S10 176° | 2.42

CN[C@]1(N(O)[C@H](C)C(N)=O)CN(C(=O)c2c[nH]nn2)CO1:

- 1: C1-N2-C3-N4 -175°; N2-C3-N4-O5 -179°; C3-N4-O5-H26 -92°; C3-N4-C6-C7 -72°; N4-C6-C8-N9 -29° | 0.00
- 2: C1-N2-C3-N4 172°; N2-C3-N4-O5 -55°; C3-N4-O5-H26 45°; C3-N4-C6-C7 -78°; N4-C6-C8-N9 -20°; hydrogen bond O5-H···N2 2.17 Å | 0.65
- 3: C1-N2-C3-N4 174°; N2-C3-N4-O5 168°; C3-N4-O5-H26 125°; C3-N4-C6-C7 179°; N4-C6-C8-N9 71°; hydrogen bond N9-H···O5 2.24 Å | 1.83
- 4: C1-N2-C3-N4 -172°; N2-C3-N4-O5 73°; C3-N4-O5-H26 -88°; C3-N4-C6-C7 -167°; N4-C6-C8-N9 -144°; hydrogen bond O5-H···O10 1.81 Å | 1.91
- 5: C1-N2-C3-N4 -167°; N2-C3-N4-O5 60°; C3-N4-O5-H26 -137°; C3-N4-C6-C7 -72°; N4-C6-C8-N9 -21°; hydrogen bond N2-H···O5 2.15 Å | 1.93

O=C(CO[N+](=O)[O-])C[N+](=O)[O-]:

- 1: O1-C2-C3-O4 -161°; C2-C3-O4-N5 72°; C3-O4-N5-O6 174°; O1-C2-C8-N9 -133°; C2-C8-N9-O10 32° | 0.00
- 2: O1-C2-C3-O4 -9°; C2-C3-O4-N5 -69°; C3-O4-N5-O6 -5°; O1-C2-C8-N9 -165°; C2-C8-N9-O10 -117° | 0.15
- 3: O1-C2-C3-O4 -5°; C2-C3-O4-N5 -70°; C3-O4-N5-O6 175°; O1-C2-C8-N9 -140°; C2-C8-N9-O10 109° | 0.39
- 4: O1-C2-C3-O4 162°; C2-C3-O4-N5 132°; C3-O4-N5-O6 -174°; O1-C2-C8-N9 130°; C2-C8-N9-O10 164° | 1.11
- 5: O1-C2-C3-O4 -13°; C2-C3-O4-N5 -68°; C3-O4-N5-O6 -6°; O1-C2-C8-N9 -14°; C2-C8-N9-O10 97° | 1.42

CCC(=O)/N=C/CC#N:

- 1: C1-C2-C3-O4 -7°; C2-C3-N5-C6 -131°; N5-C6-C7-C8 -127° | 0.00
- 2: C1-C2-C3-O4 -124°; C2-C3-N5-C6 -129°; N5-C6-C7-C8 -125° | 0.83
- 3: C1-C2-C3-O4 -95°; C2-C3-N5-C6 133°; N5-C6-C7-C8 128° | 1.01
- 4: C1-C2-C3-O4 -103°; C2-C3-N5-C6 138°; N5-C6-C7-C8 0° | 1.40